Enthalpies of isomers, calculated (gas phase, 298.15 K, from a machine-learned potential, ±0.3 kcal/mol):

C8H12O3S:

{"isomer": "CC(=O)OC1=CCC[C@@H]1[S@@](C)=O", "relative_enthalpy_kcal_per_mol": 0.3}
{"isomer": "CC(=O)OC1=CCC[C@@H]1[S@](C)=O", "relative_enthalpy_kcal_per_mol": 0.0}

C5H10O2:

{"isomer": "CC[C@@H](O)C(C)=O", "relative_enthalpy_kcal_per_mol": 0.0}
{"isomer": "OC[C@@H]1CCCO1", "relative_enthalpy_kcal_per_mol": 12.3}